## Geometry and vibrations of NNc1onnc1CCC(=O)[C@H]1CCCC[C@H]2CCC[C@H]21, C15H24N4O2, computed (gas phase, Å, at the energy minimum)

Vibrational wavenumbers, cm⁻¹: 16, 32, 44, 63, 88, 115, 128, 147, 171, 177, 184, 220, 227, 248, 264, 270, 295, 312, 337, 350, 365, 383, 422, 465, 474, 489, 537, 556, 565, 583, 593, 618, 656, 675, 698, 706, 747, 803, 817, 846, 849, 865, 869, 905, 921, 936, 956, 958, 968, 971, 989, 997, 1012, 1019, 1038, 1040, 1068, 1094, 1103, 1104, 1130, 1153, 1166, 1178, 1203, 1206, 1212, 1235, 1239, 1244, 1262, 1267, 1287, 1303, 1314, 1319, 1334, 1342, 1347, 1349, 1359, 1363, 1368, 1372, 1388, 1389, 1395, 1402, 1404, 1426, 1433, 1459, 1478, 1487, 1488, 1490, 1491, 1494, 1500, 1501, 1506, 1512, 1653, 1697, 1747, 2977, 2993, 3009, 3017, 3024, 3026, 3027, 3032, 3034, 3045, 3054, 3062, 3066, 3068, 3075, 3084, 3094, 3097, 3100, 3108, 3118, 3468, 3563, 3570
Zero-point energy: 245.8 kcal/mol
Entropy at 298.15 K (vibrations below 60 cm^-1 counted as 60): 592.0 J/(mol K)
Rotational constants (GHz): 0.506, 0.238, 0.224

45
NNc1onnc1CCC(=O)[C@H]1CCCC[C@H]2CCC[C@H]21 C15H24N4O2
N 1.1026 2.5508 -2.6357
C 1.3852 -1.7870 -0.2346
N 0.7823 -1.2919 -4.2455
H 0.7137 -2.6787 1.6031
C 0.9772 0.6511 2.0152
H -0.6254 1.8468 -1.8445
H -1.2814 2.6919 3.5101
H 0.9504 -1.3569 -1.1433
H 2.8055 -1.2112 1.2778
H -1.6001 -1.7595 1.5513
H -2.9051 -1.2348 -3.0520
C -2.1344 -1.3108 -1.0498
H -1.9197 0.0820 3.6298
O -1.2345 0.7239 -0.2260
H -2.6726 0.3444 -2.3182
C -0.2436 -0.2976 2.2613
H 0.0613 -1.0011 3.0407
N -0.3391 -1.5779 -3.7769
H 1.1090 0.9027 -0.1220
C -0.9134 -0.5423 -3.0947
H -0.0188 2.4614 1.3995
H 1.2754 2.9049 -3.5669
C 2.3582 -0.7839 0.3743
N -0.0710 1.7665 -2.6845
C -2.2378 -0.6490 -2.4211
C -0.7530 -1.1978 1.1326
C -1.3505 0.5994 2.8572
H 1.9439 -2.6662 -0.5614
H 2.5518 1.3133 0.7733
O 1.0533 0.1142 -3.8523
C -1.3412 -0.4775 -0.0631
H 3.1770 -0.6419 -0.3343
C 1.7471 0.5762 0.7012
C 0.4441 2.0594 2.3031
C -0.6203 1.8379 3.3713
H 1.7005 0.4153 2.8036
H 1.8948 1.9688 -2.3836
H -0.2535 -3.0880 0.2091
H -2.0477 0.9010 2.0754
H -1.6972 -2.3046 -1.1421
H -0.1441 1.6245 4.3314
C -0.0091 0.4914 -3.1634
H 1.2361 2.7419 2.6118
H -3.1280 -1.4474 -0.6098
C 0.2724 -2.2637 0.6929